# Calculated tautomeric equilibria (isolated molecules, 298.15 K, ±0.02 eV)

tautomer A: tautomer B, ΔH (A to B) (eV), ΔG (A to B) (eV)
- CC(C)(C)CC=CC=CO: CC(C)(C)CC=CCC=O, -0.162, -0.182
- CC(C)=CC=CCC(O)=N[NH+]=[N-]: CC(C)CC=CCC(=O)N=[N+]=[N-], -1.864, -1.851
- CC(C)CC=CC=C(O)N=[N+]=[N-]: CC(C)CC=CCC(=O)N=[N+]=[N-], -0.686, -0.683
- CC(C)C=CC=CC(O)=N[NH+]=[N-]: CC(C)CC=CCC(=O)N=[N+]=[N-], -2.008, -1.993
- CC(C)CC=CCC(=N)O: CC(C)CC=CCC(N)=O, -0.469, -0.497
- CC(C)CC=CC=C(N)O: CC(C)CC=CCC(N)=O, -0.826, -0.833